## Bond lengths and angles (calculated, gas phase, atoms numbered as in the SMILES, hydrogens last)

### C#C[C@@]12CNCC[C@H]3SC[C@@]31CCCCCS2

bond	length (Å)
C1#C2	1.207
C2-C3	1.464
C3-C4	1.554
C4-N5	1.474
N5-C6	1.470
C6-C7	1.529
C7-C8	1.501
C8-S9	1.833
S9-C10	1.842
C10-C11	1.554
C11-C12	1.533
C12-C13	1.535
C13-C14	1.532
C14-C15	1.545
C15-C16	1.532
C16-S17	1.812
C11-C3	1.579
S17-C3	1.839
C11-C8	1.554
C1-H18	1.062
C4-H19	1.089
C4-H20	1.092
N5-H21	1.008
C6-H22	1.090
C6-H23	1.093
C7-H24	1.091
C7-H25	1.090
C8-H26	1.087
C10-H27	1.083
C10-H28	1.087
C12-H29	1.092
C12-H30	1.092
C13-H31	1.087
C13-H32	1.093
C14-H33	1.093
C14-H34	1.092
C15-H35	1.088
C15-H36	1.092
C16-H37	1.090
C16-H38	1.090

angle	value (degrees)
C1-C2-C3	174.1
C2-C3-C4	105.8
C2-C3-C11	115.7
C2-C3-S17	106.9
C4-C3-C11	111.1
C4-C3-S17	103.5
C11-C3-S17	112.8
C3-C4-N5	116.9
C4-N5-C6	121.3
N5-C6-C7	113.6
C6-C7-C8	106.6
C7-C8-S9	125.2
C7-C8-C11	119.8
S9-C8-C11	91.9

### C#C[C@@]12CNCNC[C@@]1(NC(=O)[C@@H]1CCN1)NCN[C@@H]2Br

bond	length (Å)
C1#C2	1.206
C2-C3	1.473
C3-C4	1.559
C4-N5	1.448
N5-C6	1.450
C6-N7	1.453
N7-C8	1.451
C8-C9	1.541
C9-N10	1.460
N10-C11	1.342
C11=O12	1.230
C11-C13	1.511
C13-C14	1.545
C14-C15	1.539
C15-N16	1.483
C9-N17	1.452
N17-C18	1.453
C18-N19	1.452
N19-C20	1.386
C20-Br21	2.085
C9-C3	1.553
N16-C13	1.477
C20-C3	1.542
C1-H22	1.062
C4-H23	1.087
C4-H24	1.092
N5-H25	1.008
C6-H26	1.098
C6-H27	1.093
N7-H28	1.008
C8-H29	1.089
C8-H30	1.094
N10-H31	1.011
C13-H32	1.092
C14-H33	1.088
C14-H34	1.084
C15-H35	1.088
C15-H36	1.092
N16-H37	1.011
N17-H38	1.015
C18-H39	1.100
C18-H40	1.087
N19-H41	1.007
C20-H42	1.083

angle	value (degrees)
C1-C2-C3	174.7
C2-C3-C4	106.9
C2-C3-C9	108.8
C2-C3-C20	102.7
C4-C3-C9	113.4
C4-C3-C20	113.2
C9-C3-C20	111.1
C3-C4-N5	114.0
C4-N5-C6	119.0
N5-C6-N7	114.0
C6-N7-C8	117.6
N7-C8-C9	109.8
C8-C9-N10	108.4
C8-C9-N17	109.6

### C#C[C@@]12CNCNC[C@@]1(NC(=O)[C@@H]1CCN1)NCN[C@H]2Br

bond	length (Å)
C1#C2	1.206
C2-C3	1.465
C3-C4	1.549
C4-N5	1.446
N5-C6	1.442
C6-N7	1.468
N7-C8	1.459
C8-C9	1.539
C9-N10	1.465
N10-C11	1.354
C11=O12	1.223
C11-C13	1.512
C13-C14	1.547
C14-C15	1.539
C15-N16	1.487
C9-N17	1.451
N17-C18	1.459
C18-N19	1.451
N19-C20	1.437
C20-Br21	1.952
C9-C3	1.572
N16-C13	1.482
C20-C3	1.549
C1-H22	1.062
C4-H23	1.094
C4-H24	1.088
N5-H25	1.011
C6-H26	1.094
C6-H27	1.090
N7-H28	1.009
C8-H29	1.093
C8-H30	1.089
N10-H31	1.011
C13-H32	1.091
C14-H33	1.088
C14-H34	1.084
C15-H35	1.091
C15-H36	1.088
N16-H37	1.011
N17-H38	1.015
C18-H39	1.096
C18-H40	1.087
N19-H41	1.016
C20-H42	1.088

angle	value (degrees)
C1-C2-C3	176.2
C2-C3-C4	107.8
C2-C3-C9	109.3
C2-C3-C20	109.2
C4-C3-C9	112.9
C4-C3-C20	111.7
C9-C3-C20	105.9
C3-C4-N5	116.8
C4-N5-C6	116.5
N5-C6-N7	119.1
C6-N7-C8	118.2
N7-C8-C9	114.4
C8-C9-N10	110.3
C8-C9-N17	106.7

### C#C[C@@]12CNCNC[C@]1(NC(=O)[C@@H]1CCN1)NCN[C@H]2Br

bond	length (Å)
C1#C2	1.207
C2-C3	1.462
C3-C4	1.556
C4-N5	1.448
N5-C6	1.438
C6-N7	1.463
N7-C8	1.452
C8-C9	1.535
C9-N10	1.472
N10-C11	1.354
C11=O12	1.226
C11-C13	1.522
C13-C14	1.548
C14-C15	1.540
C15-N16	1.485
C9-N17	1.445
N17-C18	1.464
C18-N19	1.458
N19-C20	1.431
C20-Br21	1.952
C9-C3	1.592
N16-C13	1.467
C20-C3	1.559
C1-H22	1.062
C4-H23	1.092
C4-H24	1.090
N5-H25	1.012
C6-H26	1.098
C6-H27	1.088
N7-H28	1.010
C8-H29	1.096
C8-H30	1.090
N10-H31	1.009
C13-H32	1.092
C14-H33	1.086
C14-H34	1.088
C15-H35	1.092
C15-H36	1.088
N16-H37	1.014
N17-H38	1.013
C18-H39	1.090
C18-H40	1.093
N19-H41	1.012
C20-H42	1.086

angle	value (degrees)
C1-C2-C3	179.5
C2-C3-C4	108.5
C2-C3-C9	111.5
C2-C3-C20	110.4
C4-C3-C9	113.2
C4-C3-C20	107.5
C9-C3-C20	105.7
C3-C4-N5	117.3
C4-N5-C6	115.8
N5-C6-N7	114.4
C6-N7-C8	112.2
N7-C8-C9	112.8
C8-C9-N10	108.6
C8-C9-N17	106.6

### C#C[C@@]12CS[C@@H](C)S[C@@H]1[C@@H](C#N)OCCCN2

bond	length (Å)
C1#C2	1.204
C2-C3	1.470
C3-C4	1.537
C4-S5	1.797
S5-C6	1.803
C6-C7	1.521
C6-S8	1.809
S8-C9	1.814
C9-C10	1.544
C10-C11	1.482
C11#N12	1.157
C10-O13	1.407
O13-C14	1.436
C14-C15	1.515
C15-C16	1.523
C16-N17	1.468
C9-C3	1.563
N17-C3	1.464
C1-H18	1.062
C4-H19	1.093
C4-H20	1.088
C6-H21	1.091
C7-H22	1.089
C7-H23	1.089
C7-H24	1.089
C9-H25	1.092
C10-H26	1.090
C14-H27	1.089
C14-H28	1.092
C15-H29	1.093
C15-H30	1.092
C16-H31	1.091
C16-H32	1.092
N17-H33	1.011

angle	value (degrees)
C1-C2-C3	177.3
C2-C3-C4	110.6
C2-C3-C9	107.6
C2-C3-N17	107.7
C4-C3-C9	111.8
C4-C3-N17	104.7
C9-C3-N17	114.5
C3-C4-S5	116.6
C4-S5-C6	99.6
S5-C6-C7	108.4
S5-C6-S8	112.9
C7-C6-S8	107.2
C6-S8-C9	101.6
S8-C9-C10	109.4

### C#C[C@@]12CS[C@@H](C)S[C@H]1[C@@H](C#N)OCCCN2

bond	length (Å)
C1#C2	1.205
C2-C3	1.468
C3-C4	1.544
C4-S5	1.800
S5-C6	1.807
C6-C7	1.520
C6-S8	1.808
S8-C9	1.806
C9-C10	1.525
C10-C11	1.478
C11#N12	1.156
C10-O13	1.401
O13-C14	1.423
C14-C15	1.524
C15-C16	1.527
C16-N17	1.475
C9-C3	1.556
N17-C3	1.479
C1-H18	1.062
C4-H19	1.091
C4-H20	1.092
C6-H21	1.092
C7-H22	1.089
C7-H23	1.089
C7-H24	1.089
C9-H25	1.094
C10-H26	1.090
C14-H27	1.094
C14-H28	1.088
C15-H29	1.091
C15-H30	1.093
C16-H31	1.090
C16-H32	1.093
N17-H33	1.010

angle	value (degrees)
C1-C2-C3	175.0
C2-C3-C4	108.3
C2-C3-C9	113.4
C2-C3-N17	113.0
C4-C3-C9	107.0
C4-C3-N17	106.0
C9-C3-N17	108.8
C3-C4-S5	116.1
C4-S5-C6	100.6
S5-C6-C7	108.0
S5-C6-S8	113.2
C7-C6-S8	108.7
C6-S8-C9	96.4
S8-C9-C10	112.7